Calculated positions (Å), a molecule relaxed and distorted. Atoms in the order of the SMILES, hydrogens last

# O=C(CCl)C(=O)Cc1ccncc1

Relaxed:
Positions:
O1 2.424 -0.624 -0.792
C2 1.629 0.047 -1.404
C3 1.202 -0.253 -2.818
Cl4 -0.513 -0.729 -2.746
C5 1.023 1.305 -0.765
O6 0.725 2.236 -1.475
C7 0.870 1.283 0.736
C8 -0.232 0.314 1.089
C9 0.040 -0.971 1.542
C10 -1.022 -1.828 1.808
N11 -2.305 -1.496 1.648
C12 -2.554 -0.261 1.206
C13 -1.566 0.669 0.913
H14 1.273 0.630 -3.446
H15 1.777 -1.083 -3.212
H16 0.629 2.292 1.061
H17 1.808 0.959 1.181
H18 1.059 -1.305 1.680
H19 -0.832 -2.833 2.164
H20 -3.598 -0.004 1.077
H21 -1.834 1.653 0.552

6.707 eV higher:
Positions:
O1 2.413 -0.591 -0.799
C2 1.558 0.177 -1.435
C3 1.159 -0.267 -2.765
Cl4 -0.457 -0.627 -2.694
C5 0.947 1.282 -0.616
O6 0.547 2.060 -1.276
C7 0.889 1.330 0.790
C8 -0.127 0.215 0.991
C9 0.080 -0.949 1.538
C10 -1.127 -1.834 1.745
N11 -2.385 -1.522 1.889
C12 -2.670 -0.211 0.977
C13 -1.557 0.812 0.839
H14 1.205 0.605 -3.467
H15 1.862 -1.014 -3.241
H16 0.585 2.216 0.986
H17 1.933 1.033 1.079
H18 1.147 -1.416 1.518
H19 -0.733 -2.881 2.122
H20 -3.582 -0.077 1.012
H21 -1.951 1.671 0.547